## Enthalpies of isomers, calculated (gas phase, 298.15 K)

### C14H14O2S (±3 kJ/mol)

isomer	ΔH relative to the lowest isomer listed (kJ/mol)
CC(=O)O[C@H](Cc1ccccc1)c1cccs1	0
O=C(Cc1cccs1)OCCc1ccccc1	16
O=C(CCc1ccccc1)SCc1ccco1	64
CS(=O)(=O)c1ccc2cccc(C3CC3)c2c1	104
C[S@](=O)Cc1cccc(Oc2ccccc2)c1	118

### C8H8FN (±0.8 kJ/mol)

isomer	ΔH relative to the lowest isomer listed (kJ/mol)
N#C[C@@H]1C=C[C@H](CF)C=C1	0
N#C[C@@H]1C=C[C@@H](CF)C=C1	0